Vibrations (computed, isolated molecules, harmonic):

C=C[C@@H](F)C[C@H](Br)C=C, C7H10BrF

Vibrational wavenumbers, cm⁻¹: 47, 63, 88, 99, 129, 237, 271, 280, 312, 338, 440, 477, 588, 609, 657, 724, 858, 937, 948, 952, 985, 1008, 1012, 1017, 1049, 1118, 1134, 1166, 1206, 1265, 1272, 1314, 1321, 1350, 1390, 1408, 1455, 1463, 1465, 1688, 1700, 3038, 3060, 3094, 3127, 3149, 3158, 3164, 3169, 3244, 3258
Zero-point energy: 96.2 kcal/mol
Entropy at 298.15 K (vibrations below 60 cm^-1 counted as 60): 433.1 J/(mol K)
Rotational constants (GHz): 1.603, 0.610, 0.495

C[C@@]1(S)[C@@H]([N+](=O)[O-])[C@@H]([N+](=O)[O-])N[C@@H]1Cl, C5H8ClN3O4S

Vibrational wavenumbers, cm⁻¹: 54, 85, 92, 110, 144, 170, 174, 187, 202, 228, 257, 279, 311, 330, 363, 385, 452, 514, 542, 572, 606, 674, 701, 748, 802, 858, 865, 883, 899, 950, 966, 983, 1027, 1093, 1133, 1165, 1209, 1222, 1291, 1309, 1315, 1330, 1338, 1373, 1395, 1405, 1425, 1462, 1492, 1507, 1621, 1635, 2706, 3043, 3080, 3084, 3124, 3145, 3161, 3570
Zero-point energy: 95.8 kcal/mol
Entropy at 298.15 K (vibrations below 60 cm^-1 counted as 60): 488.9 J/(mol K)
Rotational constants (GHz): 0.806, 0.470, 0.397

C[C@@]1(S)[C@H](Cl)N[C@H]([N+](=O)[O-])[C@@H]1[N+](=O)[O-], C5H8ClN3O4S

Vibrational wavenumbers, cm⁻¹: 43, 80, 84, 110, 150, 184, 199, 210, 242, 255, 272, 324, 335, 351, 356, 387, 438, 483, 504, 566, 607, 693, 722, 765, 779, 844, 866, 871, 899, 923, 957, 1021, 1032, 1081, 1116, 1164, 1183, 1222, 1283, 1289, 1323, 1336, 1359, 1372, 1393, 1403, 1415, 1473, 1501, 1508, 1631, 1638, 2707, 3047, 3094, 3130, 3133, 3138, 3158, 3587
Zero-point energy: 96.1 kcal/mol
Entropy at 298.15 K (vibrations below 60 cm^-1 counted as 60): 482.6 J/(mol K)
Rotational constants (GHz): 0.750, 0.564, 0.461

C[S@@](=O)C(=O)CC(=O)Cl, C4H5ClO3S

Vibrational wavenumbers, cm⁻¹: 28, 81, 93, 134, 199, 205, 237, 275, 333, 375, 418, 467, 493, 562, 640, 688, 811, 907, 958, 986, 1015, 1071, 1117, 1215, 1319, 1329, 1431, 1457, 1474, 1797, 1828, 3054, 3080, 3146, 3164, 3175
Zero-point energy: 56.6 kcal/mol
Entropy at 298.15 K (vibrations below 60 cm^-1 counted as 60): 420.6 J/(mol K)
Rotational constants (GHz): 2.027, 0.775, 0.700

OCC[C@@H]1N[C@@H]1OC(F)(F)F, C5H8F3NO2

Vibrational wavenumbers, cm⁻¹: 27, 43, 85, 118, 187, 203, 262, 348, 388, 430, 464, 518, 560, 597, 626, 656, 699, 782, 848, 863, 902, 939, 971, 1026, 1060, 1086, 1103, 1140, 1177, 1206, 1235, 1247, 1262, 1273, 1310, 1317, 1389, 1405, 1419, 1447, 1478, 1496, 1521, 3041, 3059, 3091, 3111, 3149, 3180, 3536, 3776
Zero-point energy: 90.1 kcal/mol
Entropy at 298.15 K (vibrations below 60 cm^-1 counted as 60): 425.3 J/(mol K)
Rotational constants (GHz): 1.996, 0.654, 0.611

OCc1nccc2ccc(F)cc12, C10H8FNO

Vibrational wavenumbers, cm⁻¹: 79, 109, 161, 172, 216, 314, 325, 372, 417, 436, 470, 492, 529, 539, 552, 654, 661, 728, 759, 782, 811, 860, 883, 885, 936, 975, 982, 1036, 1037, 1100, 1129, 1150, 1201, 1229, 1266, 1274, 1287, 1304, 1355, 1406, 1418, 1447, 1480, 1488, 1516, 1552, 1625, 1637, 1681, 3002, 3029, 3189, 3191, 3206, 3216, 3217, 3672
Zero-point energy: 100.7 kcal/mol
Entropy at 298.15 K (vibrations below 60 cm^-1 counted as 60): 411.8 J/(mol K)
Rotational constants (GHz): 1.349, 0.620, 0.426